Proton affinities, calculated (gas phase, 298.15 K, machine-learned potential, ±0.5 kcal/mol)

**CC(=O)c1ccc(C(C)(C)C)cc1**

ion formed,atom,proton affinity (kcal/mol)
CC(=[OH+])c1ccc(C(C)(C)C)cc1,O,210.0

**CC(=O)c1ccc(C(C)C)cc1**

ion formed,atom,proton affinity (kcal/mol)
CC(=[OH+])c1ccc(C(C)C)cc1,O,209.5

**CC(=O)c1ccc(C2CC2)cc1**

ion formed,atom,proton affinity (kcal/mol)
CC(=[OH+])c1ccc(C2CC2)cc1,O,211.5